Molecules relaxed and distorted: calculated positions (pm); atoms in the order of the SMILES, hydrogens last

C#C[C@](O)(CCOC)OC

71 zJ higher:
atom x y z
C1 168.0 131.5 297.8
C2 119.9 81.0 203.0
C3 52.6 23.2 82.7
O4 147.8 -66.6 21.7
C5 2.6 130.1 -6.6
C6 -75.0 83.4 -121.6
O7 10.2 -2.5 -203.9
C8 -63.3 -59.1 -316.2
O9 -64.2 -51.6 124.1
C10 -39.5 -161.6 209.0
H11 215.1 172.6 388.6
H12 117.3 -72.7 -68.3
H13 92.5 190.3 -42.8
H14 -61.8 198.4 50.2
H15 -114.8 169.5 -185.4
H16 -159.3 25.5 -93.7
H17 -143.4 -121.7 -278.2
H18 8.6 -119.0 -375.3
H19 -106.2 20.7 -373.0
H20 32.0 -232.5 161.1
H21 -132.4 -208.2 223.2
H22 2.6 -127.3 302.1

Relaxed:
atom x y z
C1 167.1 128.8 300.9
C2 117.9 77.6 203.6
C3 52.5 19.8 84.2
O4 146.9 -62.4 21.5
C5 4.1 132.0 -7.9
C6 -75.5 81.4 -126.1
O7 8.2 -0.5 -206.5
C8 -62.7 -58.0 -314.2
O9 -63.1 -51.9 120.8
C10 -39.0 -160.4 209.1
H11 211.6 173.2 386.5
H12 116.9 -72.4 -70.0
H13 91.4 187.5 -42.1
H14 -58.6 199.4 50.3
H15 -111.6 166.0 -185.6
H16 -161.8 23.5 -91.8
H17 -142.6 -123.1 -278.0
H18 8.0 -116.1 -372.4
H19 -106.3 19.9 -377.3
H20 31.3 -231.1 165.6
H21 -135.0 -208.4 224.8
H22 0.0 -124.7 304.7

C=C(C)COC(=N)CCCO

945 zJ higher:
atom x y z
C1 315.0 86.2 -176.2
C2 213.6 142.6 -108.1
C3 222.1 270.4 -23.2
C4 67.3 82.5 -121.3
O5 13.5 70.8 -22.0
C6 -125.4 27.6 -13.5
N7 -179.7 11.7 -119.9
C8 -164.2 -4.0 120.2
C9 -106.7 -127.9 190.6
C10 -136.0 -263.5 107.3
O11 -271.6 -265.3 103.5
H12 287.7 -12.8 -214.6
H13 410.1 116.0 -165.0
H14 169.9 349.9 -75.9
H15 180.4 243.6 65.6
H16 329.7 291.3 -7.9
H17 14.6 158.1 -185.7
H18 51.8 -2.7 -199.6
H19 -272.1 -6.0 -110.2
H20 -283.3 -24.2 119.4
H21 -126.2 87.2 193.6
H22 12.1 -115.8 201.6
H23 -138.3 -152.1 280.6
H24 -77.5 -341.9 143.7
H25 -79.2 -241.7 -8.2
H26 -289.7 -349.9 33.9

Relaxed:
atom x y z
C1 308.7 71.2 -170.0
C2 205.8 136.0 -115.3
C3 221.8 260.0 -32.8
C4 65.8 88.5 -137.8
O5 7.2 63.7 -9.1
C6 -122.2 25.8 -10.2
N7 -186.2 15.1 -119.5
C8 -170.0 -3.6 129.0
C9 -101.8 -127.9 186.6
C10 -125.7 -251.3 102.4
O11 -266.4 -272.5 95.6
H12 293.6 -18.3 -228.7
H13 410.2 106.8 -158.1
H14 166.9 343.0 -77.5
H15 181.3 244.9 67.1
H16 326.5 288.2 -24.3
H17 5.8 163.8 -189.3
H18 63.0 -2.8 -197.1
H19 -280.7 -16.1 -99.9
H20 -277.6 -18.3 126.8
H21 -147.9 82.4 192.3
H22 5.6 -111.0 194.3
H23 -140.1 -145.9 287.1
H24 -76.0 -337.3 147.9
H25 -84.7 -236.8 2.0
H26 -283.1 -347.7 38.6